**Calculated bond dissociation enthalpies (gas phase, 298.15 K, from a machine-learned potential, ±2 kJ/mol)**

C=Cc1ccc2cccc(O)c2c1:

{"bond": "O-H", "radicals_formed": "C=Cc1ccc2cccc([O])c2c1 + hydrogen atom, [H]", "bond_dissociation_enthalpy_kj_per_mol": 340}
{"bond": "C-H", "radicals_formed": "C=[C]c1ccc2cccc(O)c2c1 + hydrogen atom, [H]", "bond_dissociation_enthalpy_kj_per_mol": 429}
{"bond": "C-H", "radicals_formed": "[CH]=Cc1ccc2cccc(O)c2c1 + hydrogen atom, [H]", "bond_dissociation_enthalpy_kj_per_mol": 464}
{"bond": "C-O", "radicals_formed": "C=Cc1ccc2ccc[c]c2c1 + hydroxyl radical, [OH]", "bond_dissociation_enthalpy_kj_per_mol": 469}
{"bond": "C-H", "radicals_formed": "C=Cc1[c]cc2cccc(O)c2c1 + hydrogen atom, [H]", "bond_dissociation_enthalpy_kj_per_mol": 469}
{"bond": "C-H", "radicals_formed": "C=Cc1[c]c2c(O)cccc2cc1 + hydrogen atom, [H]", "bond_dissociation_enthalpy_kj_per_mol": 470}
{"bond": "C-H", "radicals_formed": "C=Cc1ccc2c[c]cc(O)c2c1 + hydrogen atom, [H]", "bond_dissociation_enthalpy_kj_per_mol": 472}
{"bond": "C-H", "radicals_formed": "C=Cc1c[c]c2cccc(O)c2c1 + hydrogen atom, [H]", "bond_dissociation_enthalpy_kj_per_mol": 473}
{"bond": "C-H", "radicals_formed": "C=Cc1ccc2cc[c]c(O)c2c1 + hydrogen atom, [H]", "bond_dissociation_enthalpy_kj_per_mol": 475}
{"bond": "C-H", "radicals_formed": "C=Cc1ccc2[c]ccc(O)c2c1 + hydrogen atom, [H]", "bond_dissociation_enthalpy_kj_per_mol": 477}
{"bond": "C-C", "radicals_formed": "vinyl radical, [CH]=C + Oc1cccc2cc[c]cc12", "bond_dissociation_enthalpy_kj_per_mol": 488}

C=Cc1ccc2cccc(OC(C)=O)c2c1:

{"bond": "C-O", "radicals_formed": "C=Cc1ccc2cccc([O])c2c1 + acetyl radical, C[C]=O", "bond_dissociation_enthalpy_kj_per_mol": 291}
{"bond": "C-C", "radicals_formed": "C=Cc1ccc2cccc(O[C]=O)c2c1 + methyl radical, [CH3]", "bond_dissociation_enthalpy_kj_per_mol": 389}
{"bond": "C-H", "radicals_formed": "[CH2]C(=O)Oc1cccc2ccc(C=C)cc12 + hydrogen atom, [H]", "bond_dissociation_enthalpy_kj_per_mol": 412}
{"bond": "C-O", "radicals_formed": "C=Cc1ccc2ccc[c]c2c1 + CC([O])=O", "bond_dissociation_enthalpy_kj_per_mol": 419}
{"bond": "C-H", "radicals_formed": "C=[C]c1ccc2cccc(OC(C)=O)c2c1 + hydrogen atom, [H]", "bond_dissociation_enthalpy_kj_per_mol": 429}
{"bond": "C-H", "radicals_formed": "[CH]=Cc1ccc2cccc(OC(C)=O)c2c1 + hydrogen atom, [H]", "bond_dissociation_enthalpy_kj_per_mol": 464}
{"bond": "C-H", "radicals_formed": "C=Cc1[c]cc2cccc(OC(C)=O)c2c1 + hydrogen atom, [H]", "bond_dissociation_enthalpy_kj_per_mol": 470}
{"bond": "C-H", "radicals_formed": "C=Cc1c[c]c2cccc(OC(C)=O)c2c1 + hydrogen atom, [H]", "bond_dissociation_enthalpy_kj_per_mol": 473}
{"bond": "C-H", "radicals_formed": "C=Cc1ccc2c[c]cc(OC(C)=O)c2c1 + hydrogen atom, [H]", "bond_dissociation_enthalpy_kj_per_mol": 473}
{"bond": "C-H", "radicals_formed": "C=Cc1[c]c2c(OC(C)=O)cccc2cc1 + hydrogen atom, [H]", "bond_dissociation_enthalpy_kj_per_mol": 475}
{"bond": "C-H", "radicals_formed": "C=Cc1ccc2[c]ccc(OC(C)=O)c2c1 + hydrogen atom, [H]", "bond_dissociation_enthalpy_kj_per_mol": 476}
{"bond": "C-H", "radicals_formed": "C=Cc1ccc2cc[c]c(OC(C)=O)c2c1 + hydrogen atom, [H]", "bond_dissociation_enthalpy_kj_per_mol": 480}
{"bond": "C-C", "radicals_formed": "vinyl radical, [CH]=C + CC(=O)Oc1cccc2cc[c]cc12", "bond_dissociation_enthalpy_kj_per_mol": 488}

C=Cc1ccc2cccc(OC)c2c1:

{"bond": "C-O", "radicals_formed": "C=Cc1ccc2cccc([O])c2c1 + methyl radical, [CH3]", "bond_dissociation_enthalpy_kj_per_mol": 247}
{"bond": "C-H", "radicals_formed": "[CH2]Oc1cccc2ccc(C=C)cc12 + hydrogen atom, [H]", "bond_dissociation_enthalpy_kj_per_mol": 410}
{"bond": "C-H", "radicals_formed": "C=[C]c1ccc2cccc(OC)c2c1 + hydrogen atom, [H]", "bond_dissociation_enthalpy_kj_per_mol": 429}
{"bond": "C-O", "radicals_formed": "C=Cc1ccc2ccc[c]c2c1 + methoxy radical, C[O]", "bond_dissociation_enthalpy_kj_per_mol": 430}
{"bond": "C-H", "radicals_formed": "[CH]=Cc1ccc2cccc(OC)c2c1 + hydrogen atom, [H]", "bond_dissociation_enthalpy_kj_per_mol": 464}
{"bond": "C-H", "radicals_formed": "C=Cc1[c]cc2cccc(OC)c2c1 + hydrogen atom, [H]", "bond_dissociation_enthalpy_kj_per_mol": 469}
{"bond": "C-H", "radicals_formed": "C=Cc1ccc2c[c]cc(OC)c2c1 + hydrogen atom, [H]", "bond_dissociation_enthalpy_kj_per_mol": 471}
{"bond": "C-H", "radicals_formed": "C=Cc1ccc2cc[c]c(OC)c2c1 + hydrogen atom, [H]", "bond_dissociation_enthalpy_kj_per_mol": 472}
{"bond": "C-H", "radicals_formed": "C=Cc1c[c]c2cccc(OC)c2c1 + hydrogen atom, [H]", "bond_dissociation_enthalpy_kj_per_mol": 473}
{"bond": "C-H", "radicals_formed": "C=Cc1ccc2[c]ccc(OC)c2c1 + hydrogen atom, [H]", "bond_dissociation_enthalpy_kj_per_mol": 477}
{"bond": "C-H", "radicals_formed": "C=Cc1[c]c2c(OC)cccc2cc1 + hydrogen atom, [H]", "bond_dissociation_enthalpy_kj_per_mol": 477}
{"bond": "C-C", "radicals_formed": "vinyl radical, [CH]=C + COc1cccc2cc[c]cc12", "bond_dissociation_enthalpy_kj_per_mol": 488}

C=Cc1ccc2cccc(S(C)(=O)=O)c2c1:

{"bond": "C-S", "radicals_formed": "C=Cc1ccc2cccc([S](=O)=O)c2c1 + methyl radical, [CH3]", "bond_dissociation_enthalpy_kj_per_mol": 302}
{"bond": "C-S", "radicals_formed": "C=Cc1ccc2ccc[c]c2c1 + C[S](=O)=O", "bond_dissociation_enthalpy_kj_per_mol": 344}
{"bond": "C-H", "radicals_formed": "C=[C]c1ccc2cccc(S(C)(=O)=O)c2c1 + hydrogen atom, [H]", "bond_dissociation_enthalpy_kj_per_mol": 429}
{"bond": "C-H", "radicals_formed": "[CH2]S(=O)(=O)c1cccc2ccc(C=C)cc12 + hydrogen atom, [H]", "bond_dissociation_enthalpy_kj_per_mol": 437}
{"bond": "C-H", "radicals_formed": "[CH]=Cc1ccc2cccc(S(C)(=O)=O)c2c1 + hydrogen atom, [H]", "bond_dissociation_enthalpy_kj_per_mol": 464}
{"bond": "C-H", "radicals_formed": "C=Cc1[c]cc2cccc(S(C)(=O)=O)c2c1 + hydrogen atom, [H]", "bond_dissociation_enthalpy_kj_per_mol": 470}
{"bond": "C-H", "radicals_formed": "C=Cc1[c]c2c(S(C)(=O)=O)cccc2cc1 + hydrogen atom, [H]", "bond_dissociation_enthalpy_kj_per_mol": 471}
{"bond": "C-H", "radicals_formed": "C=Cc1c[c]c2cccc(S(C)(=O)=O)c2c1 + hydrogen atom, [H]", "bond_dissociation_enthalpy_kj_per_mol": 473}
{"bond": "C-H", "radicals_formed": "C=Cc1ccc2[c]ccc(S(C)(=O)=O)c2c1 + hydrogen atom, [H]", "bond_dissociation_enthalpy_kj_per_mol": 474}
{"bond": "C-H", "radicals_formed": "C=Cc1ccc2c[c]cc(S(C)(=O)=O)c2c1 + hydrogen atom, [H]", "bond_dissociation_enthalpy_kj_per_mol": 475}
{"bond": "C-H", "radicals_formed": "C=Cc1ccc2cc[c]c(S(C)(=O)=O)c2c1 + hydrogen atom, [H]", "bond_dissociation_enthalpy_kj_per_mol": 480}
{"bond": "C-C", "radicals_formed": "vinyl radical, [CH]=C + CS(=O)(=O)c1cccc2cc[c]cc12", "bond_dissociation_enthalpy_kj_per_mol": 489}

C=Cc1ccc2cccc(S)c2c1:

{"bond": "S-H", "radicals_formed": "C=Cc1ccc2cccc([S])c2c1 + hydrogen atom, [H]", "bond_dissociation_enthalpy_kj_per_mol": 327}
{"bond": "C-S", "radicals_formed": "C=Cc1ccc2ccc[c]c2c1 + sulfanyl radical, [SH]", "bond_dissociation_enthalpy_kj_per_mol": 367}
{"bond": "C-H", "radicals_formed": "C=[C]c1ccc2cccc(S)c2c1 + hydrogen atom, [H]", "bond_dissociation_enthalpy_kj_per_mol": 428}
{"bond": "C-H", "radicals_formed": "[CH]=Cc1ccc2cccc(S)c2c1 + hydrogen atom, [H]", "bond_dissociation_enthalpy_kj_per_mol": 464}
{"bond": "C-H", "radicals_formed": "C=Cc1[c]c2c(S)cccc2cc1 + hydrogen atom, [H]", "bond_dissociation_enthalpy_kj_per_mol": 468}
{"bond": "C-H", "radicals_formed": "C=Cc1[c]cc2cccc(S)c2c1 + hydrogen atom, [H]", "bond_dissociation_enthalpy_kj_per_mol": 470}
{"bond": "C-H", "radicals_formed": "C=Cc1ccc2c[c]cc(S)c2c1 + hydrogen atom, [H]", "bond_dissociation_enthalpy_kj_per_mol": 472}
{"bond": "C-H", "radicals_formed": "C=Cc1c[c]c2cccc(S)c2c1 + hydrogen atom, [H]", "bond_dissociation_enthalpy_kj_per_mol": 473}
{"bond": "C-H", "radicals_formed": "C=Cc1ccc2[c]ccc(S)c2c1 + hydrogen atom, [H]", "bond_dissociation_enthalpy_kj_per_mol": 474}
{"bond": "C-H", "radicals_formed": "C=Cc1ccc2cc[c]c(S)c2c1 + hydrogen atom, [H]", "bond_dissociation_enthalpy_kj_per_mol": 474}
{"bond": "C-C", "radicals_formed": "vinyl radical, [CH]=C + Sc1cccc2cc[c]cc12", "bond_dissociation_enthalpy_kj_per_mol": 487}

C=Cc1ccc2cccc(SC)c2c1:

{"bond": "C-S", "radicals_formed": "C=Cc1ccc2cccc([S])c2c1 + methyl radical, [CH3]", "bond_dissociation_enthalpy_kj_per_mol": 272}
{"bond": "C-S", "radicals_formed": "C=Cc1ccc2ccc[c]c2c1 + C[S]", "bond_dissociation_enthalpy_kj_per_mol": 361}
{"bond": "C-H", "radicals_formed": "[CH2]Sc1cccc2ccc(C=C)cc12 + hydrogen atom, [H]", "bond_dissociation_enthalpy_kj_per_mol": 395}
{"bond": "C-H", "radicals_formed": "C=[C]c1ccc2cccc(SC)c2c1 + hydrogen atom, [H]", "bond_dissociation_enthalpy_kj_per_mol": 429}
{"bond": "C-H", "radicals_formed": "[CH]=Cc1ccc2cccc(SC)c2c1 + hydrogen atom, [H]", "bond_dissociation_enthalpy_kj_per_mol": 464}
{"bond": "C-H", "radicals_formed": "C=Cc1[c]cc2cccc(SC)c2c1 + hydrogen atom, [H]", "bond_dissociation_enthalpy_kj_per_mol": 470}
{"bond": "C-H", "radicals_formed": "C=Cc1ccc2c[c]cc(SC)c2c1 + hydrogen atom, [H]", "bond_dissociation_enthalpy_kj_per_mol": 472}
{"bond": "C-H", "radicals_formed": "C=Cc1c[c]c2cccc(SC)c2c1 + hydrogen atom, [H]", "bond_dissociation_enthalpy_kj_per_mol": 472}
{"bond": "C-H", "radicals_formed": "C=Cc1[c]c2c(SC)cccc2cc1 + hydrogen atom, [H]", "bond_dissociation_enthalpy_kj_per_mol": 473}
{"bond": "C-H", "radicals_formed": "C=Cc1ccc2[c]ccc(SC)c2c1 + hydrogen atom, [H]", "bond_dissociation_enthalpy_kj_per_mol": 474}
{"bond": "C-H", "radicals_formed": "C=Cc1ccc2cc[c]c(SC)c2c1 + hydrogen atom, [H]", "bond_dissociation_enthalpy_kj_per_mol": 474}
{"bond": "C-C", "radicals_formed": "vinyl radical, [CH]=C + CSc1cccc2cc[c]cc12", "bond_dissociation_enthalpy_kj_per_mol": 488}